Computed conformers (gas phase, atoms numbered as in the SMILES, hydrogens last, from a machine-learned potential, ±0.1 kcal/mol)

**CC(C)CCCCCF**

conformer  shape                                                                                       relative energy (kcal/mol)
1          C1-C2-C4-C5 -63°; C2-C4-C5-C6 -175°; C4-C5-C6-C7 180°; C5-C6-C7-C8 -180°; C6-C7-C8-F9 63°   0.00
2          C1-C2-C4-C5 174°; C2-C4-C5-C6 -171°; C4-C5-C6-C7 -64°; C5-C6-C7-C8 -176°; C6-C7-C8-F9 63°   0.45
3          C1-C2-C4-C5 179°; C2-C4-C5-C6 -56°; C4-C5-C6-C7 -59°; C5-C6-C7-C8 -175°; C6-C7-C8-F9 -63°   0.53
4          C1-C2-C4-C5 180°; C2-C4-C5-C6 -60°; C4-C5-C6-C7 -175°; C5-C6-C7-C8 180°; C6-C7-C8-F9 -180°  0.55
5          C1-C2-C4-C5 63°; C2-C4-C5-C6 179°; C4-C5-C6-C7 -66°; C5-C6-C7-C8 -176°; C6-C7-C8-F9 63°     0.64

**C[C@@H](CC(N)=O)OC(=O)CCCO**

conformer  shape                                                                                                                       relative energy (kcal/mol)
1          C1-C2-C3-C4 173°; C2-C3-C4-N5 -127°; C3-C4-N5-H20 172°; C1-C2-O7-C8 89°; C2-O7-C8-O9 -11°; hydrogen bond O13-H···O6 1.92 Å  0.00
2          C1-C2-C3-C4 167°; C2-C3-C4-N5 65°; C3-C4-N5-H20 -159°; C1-C2-O7-C8 128°; C2-O7-C8-O9 -8°; hydrogen bond O13-H···O9 1.99 Å   1.70
3          C1-C2-C3-C4 -97°; C2-C3-C4-N5 -74°; C3-C4-N5-H20 9°; C1-C2-O7-C8 163°; C2-O7-C8-O9 1°; hydrogen bond N5-H···O9 2.17 Å       2.33
4          C1-C2-C3-C4 -95°; C2-C3-C4-N5 -77°; C3-C4-N5-H20 9°; C1-C2-O7-C8 164°; C2-O7-C8-O9 0°; hydrogen bond N5-H···O9 2.24 Å       3.39
5          C1-C2-C3-C4 -70°; C2-C3-C4-N5 169°; C3-C4-N5-H20 171°; C1-C2-O7-C8 158°; C2-O7-C8-O9 3°; hydrogen bond O13-H···O9 1.87 Å    3.45

**CP(C)[C@@H]1CC[C@H](C[C@@H]2NCC[C@@H](C(C)(C)C)N2)CCOC1**

conformer  shape                                                                                                                 relative energy (kcal/mol)
1          C1-P2-C4-C5 72°; C6-C7-C8-C9 56°; C7-C8-C9-N10 172°; C12-C13-C14-C15 -54°; C8 on C9 axial; C14 on C13 equatorial      0.00
2          C1-P2-C4-C5 -53°; C6-C7-C8-C9 -77°; C7-C8-C9-N10 -158°; C12-C13-C14-C15 -172°; C8 on C9 axial; C14 on C13 equatorial  2.80
3          C1-P2-C4-C5 -55°; C6-C7-C8-C9 -51°; C7-C8-C9-N10 -57°; C12-C13-C14-C15 -51°; C8 on C9 axial; C14 on C13 equatorial    3.29
4          C1-P2-C4-C5 50°; C6-C7-C8-C9 170°; C7-C8-C9-N10 -51°; C12-C13-C14-C15 72°                                             3.43
5          C1-P2-C4-C5 71°; C6-C7-C8-C9 61°; C7-C8-C9-N10 -95°; C12-C13-C14-C15 70°; C8 on C9 axial; C14 on C13 equatorial       3.49